Bonds broken and formed (computed, isolated molecules, 298.15 K, bond dissociation enthalpies in kJ/mol, machine-learned potential, ±2 kJ/mol):

CCCN=CCO + CCl → C + CC(Cl)CN=CCO; broken H-C in CCCN=CCO 419, C-Cl in CCl 350; formed H-C in C 438, C-Cl in CC(Cl)CN=CCO 361; ΔH 769 - 799 = -30 kJ/mol